# Tautomers (calculated, isolated molecules, 298.15 K, machine-learned potential, ±1.9 kJ/mol)

| tautomer A | tautomer B | ΔH (A to B) (kJ/mol) | ΔG (A to B) (kJ/mol) | B at equilibrium (%) |
| --- | --- | --- | --- | --- |
| C=C(O)Oc1ccc2ccc(SC)nc2c1 | CSc1ccc2ccc(OC(C)=O)cc2n1 | -102 | -104 | >99 |
| CC(O)=C(N)C(=O)OCCl | CC(=O)C(N)C(=O)OCCl | -1 | -2 | 68 |
| CC(O)C(=N)C(=O)OCCl | CC(=O)C(N)C(=O)OCCl | -34 | -36 | >99 |
| C=C(O)C(=N)C(O)OCCl | CC(=O)C(N)C(=O)OCCl | -102 | -106 | >99 |